# Computed geometry and vibrations (gas phase, Å, at the energy minimum)

## CC[C@@H]1c2ccc(C)cc2[C@@H]1CNC, C13H19N

Harmonic vibrations (cm^-1): 32, 50, 64, 70, 91, 113, 148, 194, 211, 241, 251, 261, 300, 310, 378, 388, 419, 451, 502, 580, 600, 633, 729, 763, 793, 809, 814, 822, 850, 894, 926, 959, 964, 995, 1003, 1015, 1045, 1063, 1089, 1090, 1124, 1129, 1144, 1155, 1184, 1192, 1197, 1209, 1235, 1250, 1282, 1288, 1301, 1324, 1334, 1359, 1387, 1404, 1413, 1416, 1455, 1460, 1488, 1497, 1497, 1501, 1502, 1506, 1514, 1514, 1517, 1526, 1636, 1652, 2932, 2968, 3022, 3033, 3035, 3036, 3043, 3064, 3073, 3085, 3102, 3109, 3114, 3122, 3125, 3166, 3170, 3190, 3514
Zero-point energy: 183.6 kcal/mol
Entropy at 298.15 K (vibrations below 60 cm^-1 counted as 60): 510.3 J/(mol K)
Rotational constants (GHz): 1.014, 0.430, 0.320

33
CC[C@@H]1c2ccc(C)cc2[C@@H]1CNC C13H19N
C 0.2053 0.5985 -1.9256
C -0.7608 -0.8040 0.0168
H 2.0823 1.9922 -3.2850
C 0.8560 1.9769 0.6919
C -0.8992 -4.4071 1.0939
H -1.2777 1.8761 0.8931
H -0.8091 2.0631 -2.8811
H 1.6783 1.3137 0.4149
C -0.5050 -0.1571 1.2180
H 0.2813 3.1689 2.4076
H -1.1192 -2.6848 -1.0101
C -0.3966 -0.8547 2.4083
H 1.2226 0.4515 -1.5569
C -0.7891 -2.9065 1.1132
H -0.2171 -0.3803 3.3634
H -1.2682 -4.7861 2.0454
C -0.4586 1.2239 0.5798
H 0.0732 -4.8662 0.9098
C 1.0615 2.0321 -3.6645
H -1.7827 0.7378 -1.1517
H 2.0244 3.0355 2.1831
H 0.9511 1.2374 -4.4143
H 0.0149 -0.2166 -2.6423
C -0.7831 0.4848 -0.7852
H 1.1130 1.6711 2.8215
C -0.9122 -2.1754 -0.0770
C 1.0830 2.4934 2.1062
N 0.1353 1.9102 -2.5503
H -0.4651 -2.8375 3.2239
H 0.8548 2.8005 -0.0230
H 0.9235 2.9937 -4.1544
C -0.5415 -2.2431 2.3220
H -1.5751 -4.7416 0.3085

## CC[C@@H]1c2ccc(C)cc2[C@H]1CNC, C13H19N

Harmonic vibrations (cm^-1): 36, 52, 63, 73, 98, 109, 144, 184, 211, 238, 254, 256, 288, 315, 372, 387, 409, 489, 520, 555, 596, 669, 723, 755, 777, 804, 823, 845, 881, 893, 902, 957, 964, 991, 1014, 1020, 1047, 1060, 1063, 1104, 1121, 1128, 1144, 1155, 1164, 1189, 1200, 1221, 1233, 1246, 1280, 1287, 1305, 1324, 1338, 1362, 1384, 1393, 1414, 1416, 1454, 1460, 1492, 1493, 1497, 1500, 1502, 1507, 1512, 1514, 1515, 1525, 1636, 1651, 2926, 2964, 3020, 3035, 3035, 3036, 3050, 3054, 3070, 3071, 3102, 3109, 3115, 3121, 3125, 3165, 3166, 3189, 3514
Zero-point energy: 183.5 kcal/mol
Entropy at 298.15 K (vibrations below 60 cm^-1 counted as 60): 510.1 J/(mol K)
Rotational constants (GHz): 0.724, 0.567, 0.366

33
CC[C@@H]1c2ccc(C)cc2[C@H]1CNC C13H19N
C 0.3535 0.2513 0.8694
H -1.5259 -2.3738 2.2019
H 0.6361 -0.7111 3.5968
H 0.0233 4.8361 -0.3617
C 1.3344 1.0997 1.3509
C -1.1363 -1.5015 -1.4665
H 2.0259 0.8256 2.1362
H -1.5211 -2.5108 -1.2941
H -2.2673 -0.6445 0.1410
H 0.4102 -1.9357 0.6920
H -1.7935 -1.0370 -2.2198
C 0.6799 4.1347 -0.8785
C -1.2241 -0.7036 -0.1784
H -0.3037 -1.8179 -3.9982
C -0.5003 0.6348 -0.1559
H -1.6405 -0.6587 2.5638
C 1.4111 2.3584 0.7452
C 0.5576 2.7539 -0.2927
H -0.0222 -3.3204 -3.1114
H -1.0784 2.1717 -1.5788
H 0.6363 -0.6936 -2.0074
C -0.2650 -1.1340 0.9971
H -0.4262 -1.8717 4.3885
C -0.9381 -1.4594 2.3179
C 0.3130 -2.2890 -3.2208
H 2.1650 3.0594 1.0812
H 1.3461 -2.3076 -3.5614
H 1.6981 4.5093 -0.7917
N 0.2332 -1.6197 -1.9345
C 0.0670 -1.6289 3.4483
H 0.4030 4.1396 -1.9316
C -0.4244 1.8723 -0.7686
H 0.7737 -2.4279 3.2217

## C[S@@](=O)[C@@H]1C=C1CC#N, C6H7NOS

Harmonic vibrations (cm^-1): 32, 49, 100, 140, 216, 230, 267, 303, 331, 354, 418, 474, 578, 660, 706, 740, 784, 928, 935, 948, 964, 987, 1020, 1057, 1095, 1146, 1237, 1271, 1328, 1354, 1450, 1460, 1472, 1841, 2306, 3039, 3062, 3102, 3107, 3143, 3158, 3299
Zero-point energy: 73.0 kcal/mol
Entropy at 298.15 K (vibrations below 60 cm^-1 counted as 60): 414.5 J/(mol K)
Rotational constants (GHz): 3.405, 0.737, 0.693

16
C[S@@](=O)[C@@H]1C=C1CC#N C6H7NOS
H -1.6065 1.5311 -0.0226
S -0.8797 -0.1114 -1.7014
O -0.3223 -1.4498 -1.3646
H 1.4470 1.5425 0.5918
C 0.5249 0.9949 0.5593
C -0.4945 -1.1326 1.8518
C -0.2326 0.0389 0.9904
H 0.1142 1.8039 -2.7111
H -1.4548 -1.0250 2.3568
H 1.3310 0.6933 -1.9929
C -0.7851 0.8299 -0.1435
C 0.4150 0.7658 -2.5775
H -0.5528 -2.0137 1.2116
C 0.5582 -1.3131 2.8519
N 1.3925 -1.4363 3.6415
H 0.5455 0.2816 -3.5416

## CC(=O)S[C@@H]1CC[C@@]23COCO[C@@H]2CNC[C@H]3N1, C12H20N2O3S

Harmonic vibrations (cm^-1): 33, 47, 58, 78, 94, 124, 159, 179, 206, 214, 230, 247, 268, 298, 316, 355, 390, 413, 449, 457, 464, 500, 514, 526, 536, 541, 598, 620, 647, 691, 746, 790, 805, 809, 882, 909, 940, 948, 976, 984, 987, 1002, 1017, 1027, 1039, 1049, 1075, 1087, 1106, 1112, 1130, 1152, 1153, 1172, 1184, 1189, 1207, 1216, 1239, 1243, 1269, 1281, 1301, 1303, 1333, 1340, 1346, 1356, 1366, 1381, 1386, 1394, 1406, 1412, 1415, 1420, 1441, 1475, 1484, 1484, 1487, 1494, 1506, 1513, 1520, 1528, 1532, 1732, 2969, 2975, 2984, 2992, 3022, 3023, 3033, 3049, 3052, 3054, 3067, 3090, 3100, 3106, 3127, 3137, 3148, 3159, 3520, 3556
Zero-point energy: 205.1 kcal/mol
Entropy at 298.15 K (vibrations below 60 cm^-1 counted as 60): 545.4 J/(mol K)
Rotational constants (GHz): 0.862, 0.221, 0.191

38
CC(=O)S[C@@H]1CC[C@@]23COCO[C@@H]2CNC[C@H]3N1 C12H20N2O3S
H -2.6064 -0.0075 -0.2734
C -0.8209 0.9334 1.6899
H -0.6638 1.6260 2.5171
H -0.2082 -1.3494 -1.3271
C 0.6040 0.4434 -3.0435
H 1.8231 -3.8464 4.5188
H -2.1083 -0.4877 -1.8999
H 0.4319 2.0837 0.4036
C 1.6306 -0.3981 -0.9624
H 0.7969 2.0658 -1.7027
H 1.1672 0.1056 1.8569
H -1.8467 0.5662 1.7519
C -2.2047 1.8431 -2.8758
H 2.1420 -2.3337 5.3731
O -0.9180 2.3546 -2.6668
C -0.0152 1.4321 -2.0645
H 0.4815 -2.9382 5.2706
C -2.0862 0.3290 -1.1664
N 1.7371 -0.2594 -2.4228
O -2.8067 1.4332 -1.6854
C 0.1287 -0.2447 1.8072
C 0.1577 -0.6010 -0.6177
N -0.1207 -1.1585 0.7068
C 1.4272 -2.8589 4.7405
H -2.1736 0.9964 -3.5758
H 2.5930 0.2227 -2.6543
H 2.0296 0.4687 -0.4202
C -0.6347 0.7000 -0.8502
H 0.4554 -1.9821 0.8331
H -0.1372 -0.2833 -3.3846
H 2.2039 -1.2695 -0.6431
C -0.5655 1.6362 0.3632
H -2.7965 2.6554 -3.2841
C 1.2875 -2.0882 3.4550
O 2.1011 -2.1355 2.5611
H 0.9561 0.9786 -3.9234
H -1.2717 2.4537 0.2133
S -0.1695 -1.0856 3.3820

## CN(/C=C/S(C)(=O)=O)CCl, C5H10ClNO2S

Harmonic vibrations (cm^-1): 38, 50, 102, 121, 142, 196, 220, 257, 277, 299, 324, 371, 431, 473, 516, 524, 567, 665, 759, 785, 855, 900, 968, 978, 984, 999, 1113, 1150, 1169, 1210, 1217, 1314, 1321, 1353, 1371, 1380, 1425, 1461, 1463, 1463, 1497, 1502, 1522, 1680, 3028, 3061, 3110, 3114, 3149, 3165, 3177, 3185, 3190, 3223
Zero-point energy: 98.4 kcal/mol
Entropy at 298.15 K (vibrations below 60 cm^-1 counted as 60): 449.3 J/(mol K)
Rotational constants (GHz): 1.995, 0.430, 0.402

20
CN(/C=C/S(C)(=O)=O)CCl C5H10ClNO2S
H 3.3656 -1.0876 1.0376
O -2.6973 -0.4363 -2.1000
H 1.8544 -1.8436 1.6254
H -2.8726 1.8436 -0.4846
H -2.7270 0.9939 1.0894
H 3.3210 0.5022 -0.5995
H -0.1270 -1.3964 0.7104
H 1.9512 1.5752 -0.2559
C -3.0731 0.9265 0.0625
O -2.4020 -1.5746 0.0940
Cl 2.2664 0.2538 2.6269
C 2.2403 0.5996 -0.6536
H -0.2969 0.8324 -1.4193
N 1.6337 -0.4812 0.0968
S -2.2479 -0.4151 -0.7388
C -0.5744 0.0513 -0.7288
H -4.1345 0.6915 0.0267
H 1.9334 0.5310 -1.6949
C 2.3126 -0.9381 1.2453
C 0.2740 -0.6282 0.0605